**Heats of reaction, computed (isolated molecules, 298.15 K, ±0.6 kcal/mol)**

| reaction | reaction enthalpy (kcal/mol) | Gibbs energy of reaction (kcal/mol) |
| --- | --- | --- |
| C=C=CCOC(F)(F)F + methane (C) → C=C=CC + COC(F)(F)F | 3.5 | 1.2 |
| C=C=CCOC(F)(F)F + methane (C) → allene (C=C=C) + CCOC(F)(F)F | 1.7 | 0.6 |
| C=C=CCOC(F)(F)F + hydrogen chloride (Cl) → C=C(Cl)CCOC(F)(F)F | -27.5 | -16.2 |
| C=C=CCOC(F)(F)F + bromine (BrBr) → C=C(Br)C(Br)COC(F)(F)F | -37.6 | -25.4 |
| C=C=CCP(C)C + methane (C) → C=C=CC + CP(C)C | 2.4 | 1.1 |
| C=C=CCP(C)C + bromine (BrBr) → CP(C)CC=C(Br)CBr | -39.8 | -27.6 |
| C=C=CCP(C)C + hydrogen bromide (Br) → CP(C)CC=CCBr | -28.1 | -17.0 |
| C=C=CCP(C)C + hydrogen chloride (Cl) → CC(Cl)=CCP(C)C | -29.6 | -18.5 |
| C=C=CCS(C)(=O)=O + 1,3-butadiene (C=CC=C) → CS(=O)(=O)CC=C1CC=CCC1 | -52.2 | -36.9 |
| C=C=CCS(C)(=O)=O + hydrogen ([H][H]) → CC=CCS(C)(=O)=O | -42.0 | -33.3 |
| C=C=CCS(C)(=O)=O + methane (C) → allene (C=C=C) + CCS(C)(=O)=O | 3.9 | 3.0 |
| C=C=CCS(C)(=O)=O + hydrogen bromide (Br) → C=C(Br)CCS(C)(=O)=O | -27.6 | -15.9 |
| C=C=CCS(C)=O + 1,3-butadiene (C=CC=C) → CS(=O)CC=C1CC=CCC1 | -52.0 | -36.8 |
| C=C=CCS(C)=O + bromine (BrBr) → CS(=O)CC=C(Br)CBr | -39.2 | -27.3 |
| C=C=CCS(C)=O + water (O) → C=C(O)CCS(C)=O | -26.4 | -14.8 |
| C=C=CCS(C)=O + water (O) → CS(=O)CC=CCO | -21.8 | -9.3 |